**Tautomeric equilibria, calculated (isolated molecules, 298.15 K, from a machine-learned potential, ±1.5 kJ/mol)**

tautomer A: tautomer B | ΔH (A to B) (kJ/mol) | ΔG (A to B) (kJ/mol)
OC(O)=CN1CCCO1: O=C(O)CN1CCCO1 | -84.9 | -83.9
N#CC=CC#CO: N#CC=CC=C=O | -136.5 | -133.3